**Vibrations (calculated, isolated molecules, harmonic)**

C/C(=C\C(F)F)C(F)F, C5H6F4

Frequencies (harmonic, cm-1): 30, 54, 94, 136, 179, 245, 274, 298, 467, 510, 532, 571, 585, 703, 862, 891, 1043, 1066, 1068, 1089, 1095, 1140, 1176, 1253, 1356, 1374, 1375, 1407, 1432, 1452, 1488, 1503, 1753, 3058, 3112, 3123, 3134, 3164, 3173
Zero-point energy: 282.7 kJ/mol
Entropy at 298.15 K (vibrations below 60 cm^-1 counted as 60): 406.3 J/(mol K)
Rotational constants (GHz): 3.162, 0.727, 0.703

CSc1ccc2ccc(CCO)cc2c1, C13H14OS

Frequencies (harmonic, cm-1): 31, 52, 69, 99, 124, 145, 188, 232, 260, 279, 301, 328, 345, 370, 414, 428, 451, 478, 505, 594, 628, 641, 665, 727, 755, 776, 789, 800, 849, 856, 880, 911, 918, 958, 971, 976, 983, 986, 994, 1061, 1093, 1100, 1159, 1167, 1189, 1200, 1219, 1235, 1274, 1293, 1352, 1358, 1366, 1386, 1406, 1420, 1426, 1453, 1476, 1484, 1486, 1495, 1516, 1548, 1613, 1644, 1675, 3010, 3042, 3045, 3098, 3108, 3135, 3149, 3163, 3168, 3174, 3186, 3191, 3198, 3809
Zero-point energy: 624.0 kJ/mol
Entropy at 298.15 K (vibrations below 60 cm^-1 counted as 60): 495.2 J/(mol K)
Rotational constants (GHz): 1.078, 0.270, 0.228